Bond dissociation enthalpies of NCc1ccnc(Br)c1 (computed, isolated molecules, 298.15 K, ±0.02 eV)

bond: radicals formed; bond dissociation enthalpy (eV)
C-N: amino radical ([NH2]) + [CH2]c1ccnc(Br)c1; 3.230
C-Br: NCc1c[c]ncc1 + bromine atom ([Br]); 3.374
C-H: N[CH]c1ccnc(Br)c1 + hydrogen atom ([H]); 3.421
C-C: [CH2]N + Brc1c[c]ccn1; 4.159
N-H: [NH]Cc1ccnc(Br)c1 + hydrogen atom ([H]); 4.345
C-H: NCc1c[c]nc(Br)c1 + hydrogen atom ([H]); 4.699
C-H: NCc1[c]cnc(Br)c1 + hydrogen atom ([H]); 4.940
C-H: NCc1[c]c(Br)ncc1 + hydrogen atom ([H]); 4.949